Reaction enthalpies from bond strengths, computed (gas phase, 298.15 K, bond dissociation enthalpies in kJ/mol, machine-learned potential, ±2 kJ/mol):

N#Cc1cccc(NCC=O)c1 + O (water) → N#Cc1cccc(NCC(=O)O)c1 + [H][H] (hydrogen): ΔH -18.6 kJ/mol
  broken: C-H in N#Cc1cccc(NCC=O)c1 381.1, O-H in O (water) 496.4
  formed: C-O in N#Cc1cccc(NCC(=O)O)c1 460.7, H-H in [H][H] (hydrogen) 435.4

Cc1ccc(CC(=O)C(=O)CN)cc1 + O (water) → Cc1ccc(CC(=O)O)cc1 + NCC=O: ΔH -22.4 kJ/mol
  broken: C-C in Cc1ccc(CC(=O)C(=O)CN)cc1 308.2, O-H in O (water) 496.4
  formed: C-O in Cc1ccc(CC(=O)O)cc1 455.2, C-H in NCC=O 371.8